Calculated acidities (gas phase, 298.15 K, ±1.9 kJ/mol)

COCNC(=O)CF:

| ion formed | atom | deprotonation enthalpy (kJ/mol) |
| --- | --- | --- |
| COC[N-]C(=O)CF | N | 1479 |
| COCNC(=O)[CH-]F | C | 1552 |

C=C(C)CS(C)=O:

| ion formed | atom | deprotonation enthalpy (kJ/mol) |
| --- | --- | --- |
| C=C(C)[CH-]S(C)=O | C | 1521 |
| C=C(C)CS([CH2-])=O | C | 1563 |